Conformers (computed, gas phase, atoms numbered as in the SMILES, hydrogens last, from a machine-learned potential, ±0.1 kcal/mol)

COC(=O)CC(=O)O[C@H](C)CS(C)(=O)=O:

| conformer | shape | relative energy (kcal/mol) |
| --- | --- | --- |
| 1 | C1-O2-C3-O4 0°; O2-C3-C5-C6 -179°; C3-C5-C6-O7 -95°; C5-C6-O8-C9 -172°; C6-O8-C9-C10 -161° | 0.00 |
| 2 | C1-O2-C3-O4 0°; O2-C3-C5-C6 166°; C3-C5-C6-O7 -93°; C5-C6-O8-C9 178°; C6-O8-C9-C10 -78° | 0.91 |
| 3 | C1-O2-C3-O4 0°; O2-C3-C5-C6 175°; C3-C5-C6-O7 101°; C5-C6-O8-C9 174°; C6-O8-C9-C10 -159° | 1.09 |
| 4 | C1-O2-C3-O4 -1°; O2-C3-C5-C6 -51°; C3-C5-C6-O7 133°; C5-C6-O8-C9 -172°; C6-O8-C9-C10 -136° | 1.35 |
| 5 | C1-O2-C3-O4 0°; O2-C3-C5-C6 -176°; C3-C5-C6-O7 -99°; C5-C6-O8-C9 -172°; C6-O8-C9-C10 -162° | 1.60 |

C[Si](C)(C)[C@H]1C[C@H]1[C@@H]1CO1:

| conformer | shape | relative energy (kcal/mol) |
| --- | --- | --- |
| 1 | C1-Si2-C5-C6 -153°; C6-C7-C8-C9 -144° | 0.00 |
| 2 | C1-Si2-C5-C6 -6°; C6-C7-C8-C9 -126° | 0.05 |
| 3 | C1-Si2-C5-C6 -11°; C6-C7-C8-C9 134° | 0.42 |
| 4 | C1-Si2-C5-C6 -29°; C6-C7-C8-C9 -11° | 1.18 |

C[Si](C)(C)[C@H]1C[C@@H]1[C@H]1CO1:

| conformer | shape | relative energy (kcal/mol) |
| --- | --- | --- |
| 1 | C1-Si2-C5-C6 -158°; C6-C7-C8-C9 -116° | 0.00 |
| 2 | C1-Si2-C5-C6 93°; C6-C7-C8-C9 125° | 0.54 |
| 3 | C1-Si2-C5-C6 85°; C6-C7-C8-C9 -5° | 1.52 |

C[Si](C)(C)[C@H]1C[C@@H]1[C@@H]1CO1:

| conformer | shape | relative energy (kcal/mol) |
| --- | --- | --- |
| 1 | C1-Si2-C5-C6 90°; C6-C7-C8-C9 47° | 0.00 |
| 2 | C1-Si2-C5-C6 -153°; C6-C7-C8-C9 171° | 0.40 |
| 3 | C1-Si2-C5-C6 -164°; C6-C7-C8-C9 -63° | 1.22 |

COC[C@H]1N[C@H](S(N)(=O)=O)[C@@H]2[C@H](F)[C@H](B(O)O)CN[C@H]21:

| conformer | shape | relative energy (kcal/mol) |
| --- | --- | --- |
| 1 | C1-O2-C3-C4 173°; O2-C3-C4-N5 -66°; N5-C6-S7-N8 -67°; C6-S7-N8-H29 136°; C12-C14-B15-O16 -25°; C6 on C11 equatorial; F13 on C12 axial; B15 on C14 equatorial; C4 on C20 equatorial; hydrogen bond N19-H···O2 2.23 Å | 0.00 |
| 2 | C1-O2-C3-C4 178°; O2-C3-C4-N5 -62°; N5-C6-S7-N8 60°; C6-S7-N8-H29 -95°; C12-C14-B15-O16 -28°; C6 on C11 equatorial; F13 on C12 axial; B15 on C14 equatorial; C4 on C20 equatorial | 1.58 |
| 3 | C1-O2-C3-C4 171°; O2-C3-C4-N5 -67°; N5-C6-S7-N8 -71°; C6-S7-N8-H29 -65°; C12-C14-B15-O16 -126°; C6 on C11 equatorial; F13 on C12 axial; B15 on C14 equatorial; C4 on C20 equatorial; hydrogen bond N19-H···O2 2.22 Å | 3.09 |
| 4 | C1-O2-C3-C4 -179°; O2-C3-C4-N5 56°; N5-C6-S7-N8 -57°; C6-S7-N8-H29 118°; C12-C14-B15-O16 -28°; C6 on C11 equatorial; F13 on C12 axial; B15 on C14 equatorial; C4 on C20 equatorial | 5.69 |
| 5 | C1-O2-C3-C4 180°; O2-C3-C4-N5 -59°; N5-C6-S7-N8 55°; C6-S7-N8-H29 74°; C12-C14-B15-O16 -131°; C6 on C11 equatorial; F13 on C12 axial; B15 on C14 equatorial; C4 on C20 equatorial | 6.25 |

COC[C@H]1N[C@H](S(N)(=O)=O)[C@@H]2[C@H](F)[C@@H](B(O)O)CN[C@H]21:

| conformer | shape | relative energy (kcal/mol) |
| --- | --- | --- |
| 1 | C1-O2-C3-C4 -179°; O2-C3-C4-N5 -62°; N5-C6-S7-N8 -59°; C6-S7-N8-H29 126°; C12-C14-B15-O16 -53°; C6 on C11 equatorial; F13 on C12 axial; B15 on C14 axial; C4 on C20 equatorial | 0.00 |
| 2 | C1-O2-C3-C4 179°; O2-C3-C4-N5 -63°; N5-C6-S7-N8 60°; C6-S7-N8-H29 139°; C12-C14-B15-O16 -23°; C6 on C11 equatorial; F13 on C12 axial; B15 on C14 axial; C4 on C20 equatorial | 2.14 |
| 3 | C1-O2-C3-C4 70°; O2-C3-C4-N5 45°; N5-C6-S7-N8 54°; C6-S7-N8-H29 71°; C12-C14-B15-O16 -9°; C6 on C11 equatorial; F13 on C12 axial; B15 on C14 axial; C4 on C20 equatorial; hydrogen bond N5-H···O2 2.25 Å | 4.96 |